**Calculated tautomeric equilibria (isolated molecules, 298.15 K, ±2 kJ/mol)**

tautomer A: tautomer B; ΔH (A to B) (kJ/mol); ΔG (A to B) (kJ/mol)
COC(=O)c1ccnc(NC(C)=O)n1: COC(=O)c1cc[nH]c(=NC(C)=O)n1; 51.1; 50.6
COC(=O)c1ccnc(NC(C)=O)n1: COC(=O)c1ccnc(N=C(C)O)n1; 31.6; 32.3
COC(=O)c1ccnc(NC(C)=O)n1: C=C(O)N=c1nccc(C(=O)OC)[nH]1; 134.6; 136.4
COC(=O)c1ccnc(NC(C)=O)n1: C=C(O)N=c1nc(C(=O)OC)cc[nH]1; 141.4; 143.0
CCc1nc(N)cs1: CC=C1N=C(N)CS1; 35.8; 33.4
CCc1nc(N)cs1: CC=C1NC(N)=CS1; 96.8; 93.8
CCc1nc(N)cs1: CCC1=NC(=N)CS1; 31.2; 29.6
CCc1nc(N)cs1: CC=C1NC(=N)CS1; 58.4; 54.6